# Tautomeric equilibria (computed, gas phase, 298.15 K, from a machine-learned potential, ±2 kJ/mol)

tautomer A: tautomer B | ΔH (A to B) (kJ/mol) | ΔG (A to B) (kJ/mol) | B at equilibrium (%)
- CC1=C(O)CCC(C(=N)O)C1: CC1CC(C(N)=O)CCC1=O | -83.2 | -85.1 | >99
- CC1CC(C(=N)O)CC=C1O: CC1CC(C(N)=O)CCC1=O | -88.0 | -92.3 | >99
- CC1=C(O)CCC(C(N)=O)C1: CC1CC(C(N)=O)CCC1=O | -36.8 | -34.6 | >99
- CC1CC(C(=N)O)CCC1=O: CC1CC(C(N)=O)CCC1=O | -55.7 | -60.2 | >99
- CC(C)C(N=C(O)c1ccccc1)C(C)C: CC(C)C(NC(=O)c1ccccc1)C(C)C | -62.2 | -62.2 | >99
- C=C(O)OC(F)(F)F: CC(=O)OC(F)(F)F | -102.4 | -102.8 | >99
- OB(O)C=C(O)NCCF: O=C(CB(O)O)NCCF | -75.0 | -75.9 | >99
- OB(O)CC(O)=NCCF: O=C(CB(O)O)NCCF | -63.2 | -62.8 | >99
- CC#CC=C(O)NCC(F)(F)F: CC#CCC(=O)NCC(F)(F)F | -78.1 | -78.1 | >99
- CC#CCC(O)=NCC(F)(F)F: CC#CCC(=O)NCC(F)(F)F | -59.8 | -60.5 | >99
- C=CCC=C(O)CN(C)C: C=CCCC(O)=CN(C)C | -5.6 | -6.4 | 93
- C=CCCC(=O)CN(C)C: C=CCCC(O)=CN(C)C | 22.5 | 22.2 | <1
- OC(=C[SiH3])C(O)=CC1CCC1: O=C(C[SiH3])C(=O)CC1CCC1 | -68.2 | -69.2 | >99
- O=C(C=C1CCC1)C(O)C[SiH3]: O=C(C[SiH3])C(=O)CC1CCC1 | -38.0 | -39.0 | >99
- OC(=CC1=CCC1)C(O)C[SiH3]: O=C(C[SiH3])C(=O)CC1CCC1 | -85.5 | -86.5 | >99
- O=C(C[SiH3])C(O)C=C1CCC1: O=C(C[SiH3])C(=O)CC1CCC1 | -40.8 | -41.3 | >99
- CC(O)=Nc1cccnc1CO: CC(=O)Nc1cccnc1CO | -41.4 | -41.9 | >99
- C=C(O)Nc1cccnc1CO: CC(=O)Nc1cccnc1CO | -104.4 | -107.4 | >99